## Dissociation curves (computed, gas phase, molecules kept rigid in the shapes that they have in contact, zero with the same shapes far apart, from a machine-learned potential, ±0.004 eV)

### acetic acid, CC(=O)O and ethylene oxide, C1CO1, H···O

| distance (Å) | interaction energy (eV) |
| --- | --- |
| 1.33 | -0.090 |
| 1.53 | -0.420 |
| 1.73 | -0.489 |
| 1.93 | -0.456 |
| 2.13 | -0.390 |
| 2.43 | -0.288 |
| 2.73 | -0.207 |
| 3.23 | -0.121 |
| 3.73 | -0.074 |
| 4.73 | -0.032 |
| 5.73 | -0.016 |
| 7.73 | -0.006 |

### O=[N+]([O-])CS and phenol, Oc1ccccc1, S···C

| distance (Å) | interaction energy (eV) |
| --- | --- |
| 3.42 | -0.273 |
| 3.62 | -0.407 |
| 3.82 | -0.439 |
| 4.02 | -0.419 |
| 4.22 | -0.377 |
| 4.52 | -0.303 |
| 4.82 | -0.236 |
| 5.32 | -0.152 |
| 5.82 | -0.098 |
| 6.82 | -0.045 |
| 7.82 | -0.023 |
| 9.82 | -0.008 |

### O[C@@H](S)C1CC1 and methanol, CO, H···O

| distance (Å) | interaction energy (eV) |
| --- | --- |
| 1.42 | -0.080 |
| 1.62 | -0.301 |
| 1.82 | -0.348 |
| 2.02 | -0.325 |
| 2.22 | -0.279 |
| 2.52 | -0.207 |
| 2.82 | -0.150 |
| 3.32 | -0.088 |
| 3.82 | -0.053 |
| 4.82 | -0.022 |
| 5.82 | -0.010 |
| 7.82 | -0.004 |

### ethylene glycol, OCCO and nitrogen, N#N, H···N

| distance (Å) | interaction energy (eV) |
| --- | --- |
| 1.94 | -0.013 |
| 2.14 | -0.057 |
| 2.34 | -0.067 |
| 2.54 | -0.062 |
| 2.74 | -0.053 |
| 3.04 | -0.039 |
| 3.34 | -0.028 |
| 3.84 | -0.016 |
| 4.34 | -0.010 |
| 5.34 | -0.004 |
| 6.34 | -0.002 |
| 8.34 | -0.001 |

### C[C@@H](F)C#N and thiophene, c1ccsc1, H···S

| distance (Å) | interaction energy (eV) |
| --- | --- |
| 2.41 | -0.115 |
| 2.61 | -0.195 |
| 2.81 | -0.214 |
| 3.01 | -0.203 |
| 3.21 | -0.181 |
| 3.51 | -0.143 |
| 3.81 | -0.110 |
| 4.31 | -0.070 |
| 4.81 | -0.044 |
| 5.81 | -0.019 |
| 6.81 | -0.009 |
| 8.81 | -0.003 |

### OC[C@@H](Cl)Br and tetrahydrofuran, C1CCOC1, H···O

| distance (Å) | interaction energy (eV) |
| --- | --- |
| 1.40 | -0.101 |
| 1.60 | -0.363 |
| 1.80 | -0.419 |
| 2.00 | -0.390 |
| 2.20 | -0.335 |
| 2.50 | -0.249 |
| 2.80 | -0.181 |
| 3.30 | -0.106 |
| 3.80 | -0.064 |
| 4.80 | -0.028 |
| 5.80 | -0.014 |
| 7.80 | -0.005 |